Calculated acidities (gas phase, 298.15 K, ±0.4 kcal/mol)

C=CCC=C(C)O:

| ion formed | atom | deprotonation enthalpy (kcal/mol) |
| --- | --- | --- |
| C=CCC=C(C)[O-] | O | 354.1 |

aminocyclopropane, NC1CC1:

| ion formed | atom | deprotonation enthalpy (kcal/mol) |
| --- | --- | --- |
| [NH-]C1CC1 | N | 394.6 |

C#CCC1COOO1:

| ion formed | atom | deprotonation enthalpy (kcal/mol) |
| --- | --- | --- |
| [C-]#CCC1COOO1 | C | 369.5 |